## Computed bonds broken and formed (gas phase, 298.15 K, bond dissociation enthalpies in kJ/mol, ±2 kJ/mol)

COC(=O)COC(=O)CC=O + [H][H] (hydrogen) -> CO (methanol) + O=CCOC(=O)CC=O
Broken: O-C in COC(=O)COC(=O)CC=O 422.6, H-H in [H][H] (hydrogen) 435.4
Formed: O-H in CO (methanol) 438.1, C-H in O=CCOC(=O)CC=O 376.5
ΔH = 858.0 - 814.6 = 43.4 kJ/mol